Bond dissociation enthalpies (calculated, isolated molecules, 298.15 K, machine-learned potential, ±0.6 kcal/mol):

C#Cc1ccc2ccc(C(C)C)cc2n1:

bond: radicals formed, bond dissociation enthalpy (kcal/mol)
C-H: [C]#Cc1ccc2ccc(C(C)C)cc2n1 + [H] (hydrogen atom), 132.3
C-C: [C]#C + CC(C)c1ccc2cc[c]nc2c1, 132.1
C-H: C#Cc1ccc2ccc(C(C)C)[c]c2n1 + [H] (hydrogen atom), 114.9
C-H: C#Cc1[c]cc2ccc(C(C)C)cc2n1 + [H] (hydrogen atom), 114.0
C-H: C#Cc1ccc2[c]cc(C(C)C)cc2n1 + [H] (hydrogen atom), 112.7
C-H: C#Cc1c[c]c2ccc(C(C)C)cc2n1 + [H] (hydrogen atom), 112.6
C-H: C#Cc1ccc2c[c]c(C(C)C)cc2n1 + [H] (hydrogen atom), 112.2
C-H: C#Cc1ccc2ccc(C([CH2])C)cc2n1 + [H] (hydrogen atom), 101.6
C-C: C#Cc1ccc2cc[c]cc2n1 + C[CH]C (isopropyl radical), 101.5
C-H: C#Cc1ccc2ccc([C](C)C)cc2n1 + [H] (hydrogen atom), 86.1
C-C: C#Cc1ccc2ccc([CH]C)cc2n1 + [CH3] (methyl radical), 76.3

C#Cc1ccc2ccc(C(C)C)nc2c1:

C-C: [C]#C + CC(C)c1ccc2cc[c]cc2n1, 139.6
C-H: [C]#Cc1ccc2ccc(C(C)C)nc2c1 + [H] (hydrogen atom), 130.8
C-H: C#Cc1[c]c2nc(C(C)C)ccc2cc1 + [H] (hydrogen atom), 116.1
C-H: C#Cc1[c]cc2ccc(C(C)C)nc2c1 + [H] (hydrogen atom), 114.3
C-H: C#Cc1c[c]c2ccc(C(C)C)nc2c1 + [H] (hydrogen atom), 113.0
C-H: C#Cc1ccc2c[c]c(C(C)C)nc2c1 + [H] (hydrogen atom), 112.6
C-H: C#Cc1ccc2[c]cc(C(C)C)nc2c1 + [H] (hydrogen atom), 112.3
C-H: C#Cc1ccc2ccc(C([CH2])C)nc2c1 + [H] (hydrogen atom), 101.8
C-C: C#Cc1ccc2cc[c]nc2c1 + C[CH]C (isopropyl radical), 97.2
C-H: C#Cc1ccc2ccc([C](C)C)nc2c1 + [H] (hydrogen atom), 85.8
C-C: C#Cc1ccc2ccc([CH]C)nc2c1 + [CH3] (methyl radical), 76.3

C#Cc1ccc2ccc(C(F)(F)F)cc2n1:

C-H: [C]#Cc1ccc2ccc(C(F)(F)F)cc2n1 + [H] (hydrogen atom), 133.7
C-C: [C]#C + FC(F)(F)c1ccc2cc[c]nc2c1, 132.3
C-F: C#Cc1ccc2ccc([C](F)F)cc2n1 + [F] (fluorine atom), 117.9
C-H: C#Cc1ccc2ccc(C(F)(F)F)[c]c2n1 + [H] (hydrogen atom), 116.7
C-H: C#Cc1ccc2c[c]c(C(F)(F)F)cc2n1 + [H] (hydrogen atom), 114.6
C-H: C#Cc1[c]cc2ccc(C(F)(F)F)cc2n1 + [H] (hydrogen atom), 114.2
C-H: C#Cc1ccc2[c]cc(C(F)(F)F)cc2n1 + [H] (hydrogen atom), 113.5
C-H: C#Cc1c[c]c2ccc(C(F)(F)F)cc2n1 + [H] (hydrogen atom), 113.0
C-C: C#Cc1ccc2cc[c]cc2n1 + F[C](F)F, 110.2

C#Cc1ccc2ccc(C(F)(F)F)nc2c1:

C-C: [C]#C + FC(F)(F)c1ccc2cc[c]cc2n1, 139.4
C-H: [C]#Cc1ccc2ccc(C(F)(F)F)nc2c1 + [H] (hydrogen atom), 131.8
C-F: C#Cc1ccc2ccc([C](F)F)nc2c1 + [F] (fluorine atom), 117.4
C-H: C#Cc1[c]c2nc(C(F)(F)F)ccc2cc1 + [H] (hydrogen atom), 116.6
C-H: C#Cc1ccc2c[c]c(C(F)(F)F)nc2c1 + [H] (hydrogen atom), 114.6
C-H: C#Cc1[c]cc2ccc(C(F)(F)F)nc2c1 + [H] (hydrogen atom), 114.4
C-H: C#Cc1c[c]c2ccc(C(F)(F)F)nc2c1 + [H] (hydrogen atom), 113.4
C-H: C#Cc1ccc2[c]cc(C(F)(F)F)nc2c1 + [H] (hydrogen atom), 113.0
C-C: C#Cc1ccc2cc[c]nc2c1 + F[C](F)F, 102.6

C#Cc1ccc2ccc(C(N)=O)cc2n1:

C-H: [C]#Cc1ccc2ccc(C(N)=O)cc2n1 + [H] (hydrogen atom), 133.6
C-C: [C]#C + NC(=O)c1ccc2cc[c]nc2c1, 132.3
C-H: C#Cc1[c]cc2ccc(C(N)=O)cc2n1 + [H] (hydrogen atom), 114.1
C-H: C#Cc1ccc2ccc(C(N)=O)[c]c2n1 + [H] (hydrogen atom), 113.2
C-H: C#Cc1ccc2[c]cc(C(N)=O)cc2n1 + [H] (hydrogen atom), 113.1
C-H: C#Cc1c[c]c2ccc(C(N)=O)cc2n1 + [H] (hydrogen atom), 112.9
C-H: C#Cc1ccc2c[c]c(C(N)=O)cc2n1 + [H] (hydrogen atom), 112.5
N-H: C#Cc1ccc2ccc(C([NH])=O)cc2n1 + [H] (hydrogen atom), 111.1
C-C: C#Cc1ccc2cc[c]cc2n1 + N[C]=O, 100.9
C-N: C#Cc1ccc2ccc([C]=O)cc2n1 + [NH2] (amino radical), 98.7

C#Cc1ccc2ccc(C)cc2n1:

C-H: [C]#Cc1ccc2ccc(C)cc2n1 + [H] (hydrogen atom), 132.3
C-C: [C]#C + Cc1ccc2cc[c]nc2c1, 132.1
C-H: C#Cc1ccc2ccc(C)[c]c2n1 + [H] (hydrogen atom), 115.1
C-H: C#Cc1[c]cc2ccc(C)cc2n1 + [H] (hydrogen atom), 114.0
C-H: C#Cc1ccc2c[c]c(C)cc2n1 + [H] (hydrogen atom), 112.8
C-H: C#Cc1ccc2[c]cc(C)cc2n1 + [H] (hydrogen atom), 112.8
C-H: C#Cc1c[c]c2ccc(C)cc2n1 + [H] (hydrogen atom), 112.6
C-C: C#Cc1ccc2cc[c]cc2n1 + [CH3] (methyl radical), 103.9
C-H: C#Cc1ccc2ccc([CH2])cc2n1 + [H] (hydrogen atom), 89.2

C#Cc1ccc2ccc(C)nc2c1:

C-C: [C]#C + Cc1ccc2cc[c]cc2n1, 139.6
C-H: [C]#Cc1ccc2ccc(C)nc2c1 + [H] (hydrogen atom), 130.8
C-H: C#Cc1[c]c2nc(C)ccc2cc1 + [H] (hydrogen atom), 116.2
C-H: C#Cc1[c]cc2ccc(C)nc2c1 + [H] (hydrogen atom), 114.3
C-H: C#Cc1c[c]c2ccc(C)nc2c1 + [H] (hydrogen atom), 113.0
C-H: C#Cc1ccc2c[c]c(C)nc2c1 + [H] (hydrogen atom), 112.8
C-H: C#Cc1ccc2[c]cc(C)nc2c1 + [H] (hydrogen atom), 112.4
C-C: C#Cc1ccc2cc[c]nc2c1 + [CH3] (methyl radical), 99.4
C-H: C#Cc1ccc2ccc([CH2])nc2c1 + [H] (hydrogen atom), 90.8

C#Cc1ccc2ccc(CC)cc2n1:

C-H: [C]#Cc1ccc2ccc(CC)cc2n1 + [H] (hydrogen atom), 132.3
C-C: [C]#C + CCc1ccc2cc[c]nc2c1, 132.1
C-H: C#Cc1ccc2ccc(CC)[c]c2n1 + [H] (hydrogen atom), 115.0
C-H: C#Cc1[c]cc2ccc(CC)cc2n1 + [H] (hydrogen atom), 114.0
C-H: C#Cc1ccc2[c]cc(CC)cc2n1 + [H] (hydrogen atom), 112.8
C-H: C#Cc1ccc2c[c]c(CC)cc2n1 + [H] (hydrogen atom), 112.7
C-H: C#Cc1c[c]c2ccc(CC)cc2n1 + [H] (hydrogen atom), 112.6
C-C: C#Cc1ccc2cc[c]cc2n1 + [CH2]C (ethyl radical), 102.8
C-H: C#Cc1ccc2ccc(C[CH2])cc2n1 + [H] (hydrogen atom), 101.6
C-H: C#Cc1ccc2ccc([CH]C)cc2n1 + [H] (hydrogen atom), 87.0
C-C: C#Cc1ccc2ccc([CH2])cc2n1 + [CH3] (methyl radical), 77.0